**Computed bonds broken and formed (gas phase, 298.15 K, bond dissociation enthalpies in kcal/mol, machine-learned potential, ±0.5 kcal/mol)**

O=CCNCCO + chlorine, ClCl → OCCl + O=CCNCCl
Broken: C-C in O=CCNCCO 79.7, Cl-Cl in chlorine, ClCl 57.8
Formed: C-Cl in OCCl 83.2, C-Cl in O=CCNCCl 81.6
ΔH = 137.5 - 164.8 = -27.3 kcal/mol

c1cc2c([nH]1)CCC2 + chloromethane, CCl → methane, C + Clc1c[nH]c2c1CCC2
Broken: H-C in c1cc2c([nH]1)CCC2 118.6, C-Cl in chloromethane, CCl 83.6
Formed: H-C in methane, C 104.7, C-Cl in Clc1c[nH]c2c1CCC2 101.3
ΔH = 202.2 - 206.0 = -3.8 kcal/mol